Distorted molecules, calculated positions (Å) and forces (eV/Å, ±0.009). Atoms in the order of the SMILES, hydrogens last

## CN(C)[C@H](N)C(=O)NC[C@@H]1CO1

Energy above the relaxed shape: 1.004 eV

atom	x (Å)	y (Å)	z (Å)	Fx (eV/Å)	Fy (eV/Å)	Fz (eV/Å)
C1	1.819	0.797	-1.546	1.489	7.651	-0.283
N2	1.771	0.656	-0.149	-0.394	-1.720	0.772
C3	3.029	0.969	0.513	0.058	0.051	-0.200
C4	1.421	-0.747	0.042	-0.156	-0.498	1.029
N5	2.257	-1.688	-0.675	0.017	-0.009	0.060
C6	-0.047	-0.980	-0.344	-0.002	-0.024	0.020
O7	-0.425	-2.040	-0.819	0.014	0.011	0.007
N8	-0.860	0.058	-0.070	0.049	0.019	0.026
C9	-2.289	-0.011	-0.259	-0.034	0.032	-0.024
C10	-3.004	-0.255	1.036	-0.019	-0.016	0.031
C11	-4.294	0.368	1.319	0.038	0.003	-0.034
O12	-3.092	0.878	1.905	0.005	0.009	0.004
H13	2.662	0.485	-2.073	1.163	-1.377	-0.695
H14	2.013	2.086	-1.642	-0.455	-3.057	-0.074
H15	0.914	0.768	-2.060	-1.544	-0.922	-0.603
H16	3.232	2.034	0.412	-0.022	0.021	-0.054
H17	3.874	0.416	0.084	-0.024	0.011	0.017
H18	2.953	0.734	1.574	-0.058	-0.022	-0.048
H19	1.464	-0.912	1.125	-0.053	-0.140	0.034
H20	2.921	-2.137	-0.064	-0.012	0.001	0.009
H21	1.663	-2.405	-1.075	-0.010	0.003	0.002
H22	-0.418	0.886	0.296	-0.034	-0.011	-0.016
H23	-2.487	-0.826	-0.954	0.001	0.009	0.005
H24	-2.643	0.925	-0.693	0.007	-0.023	0.006
H25	-2.751	-1.179	1.545	0.000	0.006	-0.009
H26	-4.974	-0.106	2.013	-0.021	-0.010	0.017
H27	-4.744	1.011	0.573	-0.002	0.000	0.000

## CC#CC/C(=N\CCOC)OC

Energy above the relaxed shape: 0.483 eV

atom	x (Å)	y (Å)	z (Å)	Fx (eV/Å)	Fy (eV/Å)	Fz (eV/Å)
C1	-2.324	-3.619	1.485	-2.280	-2.348	0.718
C2	-1.251	-2.810	1.100	4.069	3.178	-1.924
C3	-0.324	-2.092	0.688	-2.711	-2.162	1.494
C4	0.773	-1.235	0.273	-0.095	0.183	0.766
C5	0.697	0.137	0.931	0.504	-1.522	0.030
N6	-0.034	1.096	0.614	-0.983	0.806	0.364
C7	-1.028	0.960	-0.451	2.776	-0.170	-0.214
C8	-0.444	1.632	-1.661	-0.485	0.820	-1.057
O9	0.651	0.897	-2.178	-0.447	0.021	0.448
C10	1.259	1.558	-3.267	-0.983	0.261	0.484
O11	1.556	0.180	1.986	-0.287	0.006	-0.807
C12	1.531	1.404	2.670	2.855	1.360	-1.015
H13	-2.964	-3.946	0.627	0.582	0.342	0.533
H14	-2.999	-3.110	2.189	0.247	-0.119	-0.149
H15	-1.985	-4.566	1.983	-0.224	0.839	-0.364
H16	0.719	-1.129	-0.786	0.246	0.230	-0.818
H17	1.715	-1.688	0.559	0.177	-0.049	-0.086
H18	-1.887	1.486	-0.168	-1.346	0.577	0.466
H19	-1.234	-0.061	-0.704	-0.425	-0.622	0.006
H20	-1.238	1.709	-2.437	0.364	-0.023	0.202
H21	-0.142	2.673	-1.406	0.004	-0.542	-0.075
H22	0.528	1.704	-4.084	0.430	-0.092	0.149
H23	2.072	0.929	-3.542	0.587	-0.305	-0.562
H24	1.628	2.526	-2.933	0.119	0.207	-0.149
H25	1.831	2.274	1.999	-0.562	-1.138	0.678
H26	2.297	1.341	3.440	-0.095	-0.167	0.074
H27	0.608	1.593	3.087	-2.038	0.428	0.808

## CC(=O)O[C@H](CC1CCC1)c1ccc(Cl)cc1

Energy above the relaxed shape: 0.681 eV

atom	x (Å)	y (Å)	z (Å)	Fx (eV/Å)	Fy (eV/Å)	Fz (eV/Å)
C1	-3.077	2.330	2.234	-0.342	0.600	-0.413
C2	-1.778	2.099	1.568	4.559	1.364	-0.586
O3	-0.847	2.947	1.372	-3.540	-2.737	0.540
O4	-1.583	0.766	1.278	-1.274	1.669	0.740
C5	-0.374	0.421	0.648	-0.996	-2.002	-2.208
C6	-0.522	0.648	-0.887	0.797	-0.413	0.735
C7	0.792	0.374	-1.619	-1.108	-0.005	-0.256
C8	1.999	1.269	-1.348	1.510	-0.944	1.199
C9	2.331	1.215	-2.842	0.973	0.905	0.041
C10	0.895	0.845	-3.093	-1.133	0.493	-0.222
C11	-0.152	-1.058	0.920	1.127	-0.464	0.726
C12	-1.138	-2.059	0.781	0.109	2.593	-0.682
C13	-0.866	-3.364	1.019	1.057	-0.480	0.270
C14	0.404	-3.784	1.414	0.348	2.270	-0.059
Cl15	0.693	-5.398	1.733	0.271	-1.489	0.253
C16	1.426	-2.829	1.589	-2.111	0.158	-0.512
C17	1.124	-1.478	1.348	-0.522	-0.672	-0.052
H18	-3.862	2.070	1.511	0.024	0.108	0.463
H19	-3.142	1.712	3.109	-0.136	-0.545	0.200
H20	-3.159	3.363	2.575	0.017	-0.116	-0.397
H21	0.430	0.996	0.983	1.163	0.909	0.825
H22	-0.752	1.684	-1.036	-0.366	0.635	-0.085
H23	-1.344	0.025	-1.253	0.125	0.065	-0.055
H24	1.040	-0.683	-1.538	0.184	-0.042	-0.068
H25	2.782	0.909	-0.621	-0.762	0.282	-0.683
H26	1.701	2.246	-1.037	-0.301	0.721	0.144
H27	2.709	2.153	-3.274	-0.051	-0.457	-0.016
H28	3.002	0.391	-3.070	0.102	0.020	-0.039
H29	0.699	0.139	-3.865	-0.166	-0.703	-0.573
H30	0.268	1.735	-3.323	0.325	-0.458	0.474
H31	-2.098	-1.712	0.409	-0.085	-0.395	0.231
H32	-1.619	-4.073	0.898	-1.089	-1.136	-0.162
H33	2.360	-3.139	1.958	1.056	-0.225	0.262
H34	1.907	-0.773	1.531	0.235	0.491	-0.037